## Geometry and vibrations (computed, gas phase, Å, at the energy minimum)

### O=[N+]([O-])c1ccc([C@@H](O)/C=C\[C@@H]2CO2)cc1, C11H11NO4

27
C11H11NO4
C 2.413 -2.419 0.936
O -0.112 0.744 -1.879
C -2.457 2.695 -0.151
H -2.462 3.351 0.713
O 3.412 -3.604 2.642
H 0.100 1.580 -0.011
C -2.927 3.267 -1.417
O 3.903 -4.146 0.604
C 2.280 -2.238 -0.430
H 2.833 -2.869 -1.108
C -1.631 0.331 -0.041
C 0.882 -0.649 1.378
C 1.431 -1.240 -0.893
O -1.526 3.106 -1.163
C -0.211 0.636 -0.471
C -2.594 1.243 0.113
H 0.338 -0.029 2.078
N 3.311 -3.468 1.431
H 1.864 -1.811 2.912
H -0.570 1.565 -2.093
H -3.328 2.598 -2.167
C 0.728 -0.442 0.005
H -1.874 -0.711 0.128
H 1.312 -1.070 -1.951
H -3.262 4.294 -1.450
C 1.727 -1.638 1.856
H -3.580 0.924 0.431

Vibrational wavenumbers, cm⁻¹: 22, 34, 50, 56, 81, 124, 160, 194, 232, 283, 300, 311, 378, 410, 417, 478, 512, 533, 542, 589, 637, 650, 703, 727, 746, 762, 800, 839, 854, 869, 885, 902, 947, 985, 992, 1004, 1021, 1035, 1083, 1102, 1111, 1126, 1134, 1162, 1179, 1195, 1225, 1238, 1258, 1279, 1325, 1332, 1352, 1387, 1396, 1434, 1441, 1457, 1527, 1536, 1583, 1652, 1655, 1700, 3020, 3122, 3131, 3152, 3174, 3178, 3223, 3224, 3235, 3236, 3765
Zero-point energy: 5.666 eV
Entropy at 298.15 K (vibrations below 60 cm^-1 counted as 60): 503.9 J/(mol K)
Rotational constants (GHz): 1.987, 0.201, 0.190

### O/C(=C\S)C[SiH3], C3H8OSSi

14
C3H8OSSi
H -0.657 -1.159 1.233
C -0.216 -0.114 -0.556
H 2.692 0.311 1.035
H -2.244 0.121 -0.042
H -2.339 0.410 -2.961
H 1.679 -0.736 2.946
H 0.812 1.352 2.124
S -1.838 1.352 -2.148
H 0.442 0.641 -2.146
O 0.802 0.119 -1.413
C -1.468 0.330 -0.760
H 0.703 -1.807 0.315
Si 1.419 0.066 1.733
C 0.214 -0.886 0.640

Vibrational wavenumbers, cm⁻¹: 38, 91, 130, 218, 244, 257, 351, 497, 528, 581, 637, 671, 741, 783, 828, 873, 929, 939, 950, 964, 970, 1147, 1168, 1215, 1314, 1402, 1445, 1679, 2252, 2259, 2277, 2662, 3048, 3112, 3219, 3657
Zero-point energy: 2.732 eV
Entropy at 298.15 K (vibrations below 60 cm^-1 counted as 60): 378.6 J/(mol K)
Rotational constants (GHz): 5.967, 0.968, 0.933

### OC[C@H]1C=C[C@H](c2ccc(Cl)cc2)C=C1, C13H13ClO

28
C13H13ClO
C 2.921 -2.880 0.805
H -2.034 3.805 -1.448
C -0.581 -0.610 -0.237
H -1.487 2.018 1.857
C -1.050 0.187 0.948
C 1.832 -0.771 0.484
C 2.969 -1.490 0.823
C 0.650 -1.422 0.128
C -0.448 1.590 -1.427
C -1.170 1.516 0.950
C 0.629 -2.813 0.118
C -2.211 3.155 -0.591
C 1.760 -3.551 0.454
H 3.884 -0.988 1.099
H -1.256 -0.372 1.853
H -3.329 1.604 -0.301
O -3.281 2.308 -0.954
H 1.860 0.310 0.493
C -0.308 0.265 -1.428
Cl 4.336 -3.785 1.228
H 1.743 -4.631 0.445
H -1.363 -1.329 -0.505
H -2.482 3.784 0.263
C -0.931 2.381 -0.251
H -0.229 2.147 -2.330
H 0.039 -0.238 -2.322
H -0.281 -3.332 -0.157
H -0.183 3.142 0.004

Vibrational wavenumbers, cm⁻¹: 24, 24, 53, 90, 121, 170, 197, 257, 278, 315, 325, 367, 381, 415, 445, 463, 533, 542, 580, 621, 641, 726, 728, 754, 761, 841, 842, 857, 884, 922, 930, 949, 962, 982, 994, 1002, 1020, 1036, 1052, 1116, 1119, 1120, 1124, 1183, 1195, 1208, 1218, 1223, 1256, 1277, 1314, 1344, 1347, 1364, 1386, 1415, 1426, 1437, 1450, 1517, 1528, 1622, 1644, 1683, 1730, 2992, 3006, 3006, 3095, 3143, 3153, 3168, 3174, 3175, 3180, 3210, 3211, 3803
Zero-point energy: 6.177 eV
Entropy at 298.15 K (vibrations below 60 cm^-1 counted as 60): 484.3 J/(mol K)
Rotational constants (GHz): 1.990, 0.207, 0.202

### CC(=O)OC/N=C\CC(C)(C)C, C9H17NO2

29
C9H17NO2
H 0.318 1.031 -1.170
H 1.140 -0.686 0.400
H -0.457 -3.912 -0.646
H 0.909 -1.296 -1.240
C 0.796 -1.541 -0.182
C 2.446 4.188 -0.139
H -1.061 -2.743 -1.822
N -0.769 1.577 0.561
H -1.793 -2.559 1.871
C 1.743 2.871 -0.253
C -0.652 -1.905 0.138
H -1.672 0.329 1.830
H 2.015 4.740 0.695
H 1.452 -2.385 0.034
H -2.609 -1.016 0.018
C -0.757 -2.356 1.594
C -1.104 -3.043 -0.774
H -1.115 2.072 -1.439
H -0.359 -1.605 2.276
H -1.469 -0.387 -1.165
H 2.296 4.777 -1.040
H 3.502 4.022 0.042
C -1.573 -0.694 -0.122
H -2.127 -3.346 -0.547
C -0.288 1.843 -0.770
O 2.203 1.802 0.054
H -0.184 -3.272 1.741
O 0.498 3.032 -0.748
C -1.328 0.462 0.806

Vibrational wavenumbers, cm⁻¹: 36, 44, 60, 84, 91, 99, 193, 197, 243, 288, 297, 304, 323, 341, 370, 401, 405, 414, 474, 556, 595, 608, 700, 743, 852, 877, 933, 948, 953, 961, 962, 986, 1012, 1029, 1062, 1072, 1088, 1105, 1116, 1212, 1235, 1270, 1280, 1318, 1325, 1338, 1403, 1404, 1407, 1421, 1429, 1433, 1478, 1482, 1488, 1489, 1490, 1495, 1496, 1516, 1517, 1525, 1719, 1803, 3022, 3024, 3025, 3030, 3066, 3066, 3082, 3096, 3100, 3101, 3105, 3107, 3113, 3115, 3130, 3143, 3181
Zero-point energy: 6.900 eV
Entropy at 298.15 K (vibrations below 60 cm^-1 counted as 60): 495.2 J/(mol K)
Rotational constants (GHz): 1.978, 0.428, 0.401